Conformers, calculated (isolated molecules, atoms numbered as in the SMILES, hydrogens last, from a machine-learned potential, ±0.4 kJ/mol)

**NCc1ccc(C(N)=O)cc1CO**

conformer: shape | relative energy (kJ/mol)
1: H14-N1-C2-C3 179°; N1-C2-C3-C4 -110°; C5-C6-C7-N8 161°; C6-C7-N8-H20 -172°; C10-C11-C12-O13 102°; hydrogen bond O13-H···N1 1.94 Å | 0.00
2: H14-N1-C2-C3 -61°; N1-C2-C3-C4 109°; C5-C6-C7-N8 19°; C6-C7-N8-H20 22°; C10-C11-C12-O13 -105°; hydrogen bond O13-H···N1 1.93 Å | 3.15
3: H14-N1-C2-C3 -58°; N1-C2-C3-C4 101°; C5-C6-C7-N8 20°; C6-C7-N8-H20 22°; C10-C11-C12-O13 -102°; hydrogen bond N1-H···O13 2.21 Å | 13.66
4: H14-N1-C2-C3 173°; N1-C2-C3-C4 -91°; C5-C6-C7-N8 -18°; C6-C7-N8-H20 -21°; C10-C11-C12-O13 110°; hydrogen bond N1-H···O13 2.25 Å | 15.80
5: H14-N1-C2-C3 -62°; N1-C2-C3-C4 117°; C5-C6-C7-N8 163°; C6-C7-N8-H20 -172°; C10-C11-C12-O13 20° | 17.26

**NCc1ccc(/C=C/C#C[C@H]2CC[C@H](OC(F)(F)F)CC2)nc1**

1: H24-N1-C2-C3 -175°; N1-C2-C3-C4 44°; C5-C6-C7-C8 2°; C13-C14-O15-C16 134°; C14-O15-C16-F17 177°; C10 on C11 equatorial; O15 on C14 equatorial | 0.00
2: H24-N1-C2-C3 -66°; N1-C2-C3-C4 131°; C5-C6-C7-C8 179°; C13-C14-O15-C16 69°; C14-O15-C16-F17 44°; C10 on C11 equatorial; O15 on C14 equatorial | 0.90
3: H24-N1-C2-C3 58°; N1-C2-C3-C4 85°; C5-C6-C7-C8 0°; C13-C14-O15-C16 107°; C14-O15-C16-F17 -177°; C10 on C11 equatorial; O15 on C14 equatorial | 2.20
4: H24-N1-C2-C3 56°; N1-C2-C3-C4 79°; C5-C6-C7-C8 -5°; C13-C14-O15-C16 104°; C14-O15-C16-F17 -58°; C10 on C11 equatorial; O15 on C14 equatorial | 2.24
5: H24-N1-C2-C3 -66°; N1-C2-C3-C4 137°; C5-C6-C7-C8 0°; C13-C14-O15-C16 74°; C14-O15-C16-F17 46°; C10 on C11 equatorial; O15 on C14 equatorial | 6.32

**NCc1ccc(/C=C\C#C[C@H]2CC[C@@H](OC(F)(F)F)CC2)nc1**

1: H24-N1-C2-C3 -176°; N1-C2-C3-C4 43°; C5-C6-C7-C8 0°; C13-C14-O15-C16 -116°; C14-O15-C16-F17 179°; C10 on C11 equatorial; O15 on C14 axial | 0.00
2: H24-N1-C2-C3 -57°; N1-C2-C3-C4 -83°; C5-C6-C7-C8 10°; C13-C14-O15-C16 -105°; C14-O15-C16-F17 178°; C10 on C11 equatorial; O15 on C14 axial | 0.18
3: H24-N1-C2-C3 58°; N1-C2-C3-C4 85°; C5-C6-C7-C8 -3°; C13-C14-O15-C16 -111°; C14-O15-C16-F17 58°; C10 on C11 equatorial; O15 on C14 axial | 1.73
4: H24-N1-C2-C3 59°; N1-C2-C3-C4 91°; C5-C6-C7-C8 8°; C13-C14-O15-C16 -130°; C14-O15-C16-F17 -177°; C10 on C11 equatorial; O15 on C14 axial | 2.10
5: H24-N1-C2-C3 59°; N1-C2-C3-C4 -85°; C5-C6-C7-C8 176°; C13-C14-O15-C16 -108°; C14-O15-C16-F17 -62°; C10 on C11 equatorial; O15 on C14 axial | 10.76

**NCc1ccc(C=O)cc1Cc1ccccc1**

1: H18-N1-C2-C3 54°; N1-C2-C3-C4 -84°; C5-C6-C7-O8 -180°; C9-C10-C11-C12 112°; C10-C11-C12-C13 -48° | 0.00
2: H18-N1-C2-C3 -55°; N1-C2-C3-C4 84°; C5-C6-C7-O8 0°; C9-C10-C11-C12 -110°; C10-C11-C12-C13 -132° | 0.80
3: H18-N1-C2-C3 -63°; N1-C2-C3-C4 110°; C5-C6-C7-O8 1°; C9-C10-C11-C12 106°; C10-C11-C12-C13 138° | 1.77
4: H18-N1-C2-C3 -179°; N1-C2-C3-C4 105°; C5-C6-C7-O8 -1°; C9-C10-C11-C12 -8°; C10-C11-C12-C13 95° | 4.00
5: H18-N1-C2-C3 -57°; N1-C2-C3-C4 92°; C5-C6-C7-O8 1°; C9-C10-C11-C12 104°; C10-C11-C12-C13 139° | 6.30

**NCc1ccc(CC(=O)[C@@]2(NO)Cc3[nH]ccc3S2)c(B(O)O)c1**

1: H25-N1-C2-C3 65°; N1-C2-C3-C4 -141°; C5-C6-C7-C8 -102°; C6-C7-C8-O9 3°; C7-C8-C10-N11 67°; hydrogen bond O12-H···O22 2.03 Å; hydrogen bond O22-H···O9 2.08 Å | 0.00
2: H25-N1-C2-C3 -64°; N1-C2-C3-C4 136°; C5-C6-C7-C8 88°; C6-C7-C8-O9 66°; C7-C8-C10-N11 49°; hydrogen bond O22-H···O9 1.81 Å | 3.10
3: H25-N1-C2-C3 59°; N1-C2-C3-C4 93°; C5-C6-C7-C8 -116°; C6-C7-C8-O9 -120°; C7-C8-C10-N11 32° | 11.38
4: H25-N1-C2-C3 58°; N1-C2-C3-C4 -83°; C5-C6-C7-C8 110°; C6-C7-C8-O9 46°; C7-C8-C10-N11 176° | 11.88
5: H25-N1-C2-C3 66°; N1-C2-C3-C4 39°; C5-C6-C7-C8 127°; C6-C7-C8-O9 -19°; C7-C8-C10-N11 -162°; hydrogen bond O23-H···O12 2.12 Å | 21.18

**NCc1ccc(C[C@@H](S)[C@@H](OC(F)(F)F)c2cnno2)c(S)c1**

1: H24-N1-C2-C3 179°; N1-C2-C3-C4 -126°; C5-C6-C7-C8 103°; C6-C7-C8-S9 166°; C7-C8-S9-H33 62° | 0.00
2: H24-N1-C2-C3 -175°; N1-C2-C3-C4 -146°; C5-C6-C7-C8 -101°; C6-C7-C8-S9 74°; C7-C8-S9-H33 -171° | 1.28
3: H24-N1-C2-C3 -67°; N1-C2-C3-C4 -41°; C5-C6-C7-C8 71°; C6-C7-C8-S9 70°; C7-C8-S9-H33 -160° | 6.23
4: H24-N1-C2-C3 58°; N1-C2-C3-C4 -84°; C5-C6-C7-C8 -103°; C6-C7-C8-S9 72°; C7-C8-S9-H33 -71° | 8.73
5: H24-N1-C2-C3 -176°; N1-C2-C3-C4 44°; C5-C6-C7-C8 72°; C6-C7-C8-S9 75°; C7-C8-S9-H33 -153° | 9.69